Calculated bond lengths and angles of O=C(CF)C(=O)Oc1ccccc1 (gas phase, atoms numbered as in the SMILES, hydrogens last):

bond: length (Å)
O1=C2: 1.199
C2-C3: 1.512
C3-F4: 1.366
C2-C5: 1.533
C5=O6: 1.202
C5-O7: 1.334
O7-C8: 1.400
C8:C9: 1.384
C9:C10: 1.390
C10:C11: 1.390
C11:C12: 1.391
C12:C13: 1.390
C13:C8: 1.385
C3-H14: 1.090
C3-H15: 1.091
C9-H16: 1.080
C10-H17: 1.080
C11-H18: 1.080
C12-H19: 1.080
C13-H20: 1.079

angle: value (degrees)
O1-C2-C3: 124.3
O1-C2-C5: 122.9
C3-C2-C5: 112.8
C2-C3-F4: 109.9
C2-C5-O6: 121.4
C2-C5-O7: 111.5
O6-C5-O7: 127.1
C5-O7-C8: 118.4
O7-C8-C9: 116.3
O7-C8-C13: 121.5
C9-C8-C13: 122.1
C8-C9-C10: 118.8
C9-C10-C11: 120.2
C10-C11-C12: 120.0